Computed acidities (isolated molecules, 298.15 K, machine-learned potential, ±0.03 eV)

CP(C)(=O)c1cccc(S)c1

ion formed,atom,deprotonation enthalpy (eV)
CP(C)(=O)c1cccc([S-])c1,S,14.401

CC(NS(=O)(=O)C1CCCCC1)c1nn[nH]n1

ion formed,atom,deprotonation enthalpy (eV)
CC(NS(=O)(=O)C1CCCCC1)c1nn[n-]n1,N,13.723
CC([N-]S(=O)(=O)C1CCCCC1)c1nn[nH]n1,N,14.813
CC(NS(=O)(=O)[C-]1CCCCC1)c1nn[nH]n1,C,15.947

CC(=O)Oc1cccc(NCc2ccccc2)c1

ion formed,atom,deprotonation enthalpy (eV)
CC(=O)Oc1cccc([N-]Cc2ccccc2)c1,N,15.404
[CH2-]C(=O)Oc1cccc(NCc2ccccc2)c1,C,15.567

C=Cc1ccc2[nH]c(C(=O)OC3CCCN3)nc2c1C(F)(F)F

ion formed,atom,deprotonation enthalpy (eV)
C=Cc1ccc2[n-]c(C(=O)OC3CCCN3)nc2c1C(F)(F)F,N,14.245

NC(=O)COC(=O)CF

ion formed,atom,deprotonation enthalpy (eV)
[NH-]C(=O)COC(=O)CF,N,15.155
NC(=O)COC(=O)[CH-]F,C,15.385
NC(=O)[CH-]OC(=O)CF,C,15.713

COCC(=O)OC(c1ncno1)C(C)C

ion formed,atom,deprotonation enthalpy (eV)
CO[CH-]C(=O)OC(c1ncno1)C(C)C,C,15.660